Reaction thermochemistry, calculated (gas phase, 298.15 K, from a machine-learned potential, ±0.6 kcal/mol)

reaction	type	ΔH (kcal/mol)
C1OC1C1COO1 + ClCl (chlorine) = ClC1(C2CO2)COO1 + Cl (hydrogen chloride)	chlorination of a saturated carbon	-32.8
C1OC1C1COO1 + ClCl (chlorine) = ClC1(C2COO2)CO1 + Cl (hydrogen chloride)	chlorination of a saturated carbon	-31.9
C1OC1C1COO1 + O (water) = OCC(O)C1COO1	opening of the epoxide with water	-25.5
C=C(C)C1COO1 + Cl (hydrogen chloride) = CC(CCl)C1COO1	addition of hydrogen chloride to the C=C bond	-14.0
C=C(C)C1COO1 + Br (hydrogen bromide) = CC(C)(Br)C1COO1	addition of hydrogen bromide to the C=C bond	-20.4
C=C(C)C1COO1 + O (water) = CC(CO)C1COO1	addition of water to the C=C bond	-8.4
C=C(C)C1COO1 + C (methane) = C=CC1COO1 + CC (ethane)	exchange of groups with methane	6.1
C=C(C)C1COO1 + Br (hydrogen bromide) = CC(CBr)C1COO1	addition of hydrogen bromide to the C=C bond	-15.8
C=C(C)C1COO1 + C=CC=C (1,3-butadiene) = CC1(C2COO2)CC=CCC1	Diels-Alder reaction with 1,3-butadiene	-39.4
C=C(C)C1COO1 + ClCl (chlorine) = C=C(C)C1(Cl)COO1 + Cl (hydrogen chloride)	chlorination of a saturated carbon	-32.0
C=C(C)C1COO1 + BrBr (bromine) = CC(Br)(CBr)C1COO1	addition of bromine to the C=C bond	-28.2
C=CCC1COO1 + Br (hydrogen bromide) = CC(Br)CC1COO1	addition of hydrogen bromide to the C=C bond	-19.4
C=CCC1COO1 + ClCl (chlorine) = C=CC(Cl)C1COO1 + Cl (hydrogen chloride)	chlorination of a saturated carbon	-29.6
C=CCC1COO1 + O (water) = CC(O)CC1COO1	addition of water to the C=C bond	-13.4
C=CCC1COO1 + O (water) = OCCCC1COO1	addition of water to the C=C bond	-9.9
C=CCC1COO1 + BrBr (bromine) = BrCC(Br)CC1COO1	addition of bromine to the C=C bond	-29.5
C=CCC1COO1 + Cl (hydrogen chloride) = ClCCCC1COO1	addition of hydrogen chloride to the C=C bond	-14.9
C=CCC1COO1 + C=CC=C (1,3-butadiene) = C1=CCC(CC2COO2)CC1	Diels-Alder reaction with 1,3-butadiene	-39.7
C=CCC1COO1 + ClCl (chlorine) = C=CCC1OOC1Cl + Cl (hydrogen chloride)	chlorination of a saturated carbon	-32.4
CC#CC1COO1 + C (methane) = C#CC (propyne) + CC1COO1	exchange of groups with methane	2.1
CC#CC1COO1 + [H][H] (hydrogen) = CC=CC1COO1	hydrogenation of the C#C bond to C=C	-42.1
CC#CC1COO1 + ClCl (chlorine) = ClCC#CC1COO1 + Cl (hydrogen chloride)	chlorination of a saturated carbon	-23.0
CC#CC1COO1 + ClCl (chlorine) = CC#CC1(Cl)COO1 + Cl (hydrogen chloride)	chlorination of a saturated carbon	-30.0
CC(=O)C1COO1 + ClCl (chlorine) = CC(=O)C1OOC1Cl + Cl (hydrogen chloride)	chlorination of a saturated carbon	-30.9
CC(=O)C1COO1 + C#N (hydrogen cyanide) = CC(O)(C#N)C1COO1	addition of hydrogen cyanide to the carbonyl group	-13.0
CC(=O)C1COO1 + NO (hydroxylamine) = CC(=NO)C1COO1 + O (water)	oxime formation	-11.8
CC(=O)C1COO1 + CN (methylamine) = CN=C(C)C1COO1 + O (water)	imine formation with methylamine	-2.1
CC(=O)C1COO1 + C (methane) = CC (ethane) + O=CC1COO1	exchange of groups with methane	11.5
CC(=O)C1COO1 + [H][H] (hydrogen) = CC(O)C1COO1	hydrogenation of the C=O bond	-18.6
CC(=O)C1COO1 + ClCl (chlorine) = O=C(CCl)C1COO1 + Cl (hydrogen chloride)	chlorination of a saturated carbon	-24.0
CC(=O)C1COO1 + CO (methanol) = COC(C)(O)C1COO1	addition of methanol to the carbonyl group	-12.4
CC(=O)CC1COO1 + CO (methanol) = COC(C)(O)CC1COO1	addition of methanol to the carbonyl group	-10.2
CC(=O)CC1COO1 + C (methane) = CC=O (acetaldehyde) + CCC1COO1	exchange of groups with methane	9.5
CC(=O)CC1COO1 + CN (methylamine) = CN=C(C)CC1COO1 + O (water)	imine formation with methylamine	-1.4
CC(=O)CC1COO1 + ClCl (chlorine) = CC(=O)CC1OOC1Cl + Cl (hydrogen chloride)	chlorination of a saturated carbon	-32.9
CC(=O)CC1COO1 + ClCl (chlorine) = O=C(CCl)CC1COO1 + Cl (hydrogen chloride)	chlorination of a saturated carbon	-24.6
CC(=O)CC1COO1 + NO (hydroxylamine) = CC(CC1COO1)=NO + O (water)	oxime formation	-11.1
CC(=O)CC1COO1 + C (methane) = CC (ethane) + O=CCC1COO1	exchange of groups with methane	10.5
CC(=O)CC1COO1 + O (water) = CC(O)(O)CC1COO1	hydration of the carbonyl group	-6.7
CC(=O)OC1COO1 + ClCl (chlorine) = CC(=O)OC1OOC1Cl + Cl (hydrogen chloride)	chlorination of a saturated carbon	-30.4
CC(=O)OC1COO1 + C (methane) = CC (ethane) + O=COC1COO1	exchange of groups with methane	10.7
CC(=O)OC1COO1 + O (water) = CC(=O)O (acetic acid) + OC1COO1	hydrolysis of the C(=O)-O bond	-0.8
CC(=O)OC1COO1 + ClCl (chlorine) = CC(=O)OC1(Cl)COO1 + Cl (hydrogen chloride)	chlorination of a saturated carbon	-29.1
CC1COO1 + ClCl (chlorine) = CC1OOC1Cl + Cl (hydrogen chloride)	chlorination of a saturated carbon	-32.4
CC1COO1 + ClCl (chlorine) = CC1(Cl)COO1 + Cl (hydrogen chloride)	chlorination of a saturated carbon	-33.1
CN(C)C1COO1 + ClCl (chlorine) = CN(C)C1OOC1Cl + Cl (hydrogen chloride)	chlorination of a saturated carbon	-31.8
CN(C)C1COO1 + ClCl (chlorine) = CN(C)C1(Cl)COO1 + Cl (hydrogen chloride)	chlorination of a saturated carbon	-32.2
COC1COO1 + ClCl (chlorine) = COC1(Cl)COO1 + Cl (hydrogen chloride)	chlorination of a saturated carbon	-32.3
COC1COO1 + ClCl (chlorine) = ClCOC1COO1 + Cl (hydrogen chloride)	chlorination of a saturated carbon	-30.9
CP(C)C1COO1 + ClCl (chlorine) = CP(C)C1OOC1Cl + Cl (hydrogen chloride)	chlorination of a saturated carbon	-32.6
CP(C)C1COO1 + ClCl (chlorine) = CP(CCl)C1COO1 + Cl (hydrogen chloride)	chlorination of a saturated carbon	-25.4
CS(=O)C1COO1 + ClCl (chlorine) = O=S(CCl)C1COO1 + Cl (hydrogen chloride)	chlorination of a saturated carbon	-23.9
CS(=O)C1COO1 + ClCl (chlorine) = CS(=O)C1(Cl)COO1 + Cl (hydrogen chloride)	chlorination of a saturated carbon	-31.0